A relaxed molecule, computed positions (pm). Atoms in the order of the SMILES, hydrogens last

atom x y z
C1 62.7 2.0 189.3
C2 -55.8 -15.7 95.1
C3 -145.7 -128.6 144.7
C4 -15.0 -46.0 -49.2
C5 58.3 63.2 -127.4
N6 74.0 34.8 -269.0
O7 186.4 78.3 -71.9
C8 -17.7 191.1 -117.7
N9 -78.1 289.3 -109.6
H10 126.6 -86.5 187.1
H11 27.2 15.3 291.5
H12 123.8 87.7 162.6
H13 -114.3 76.6 94.8
H14 -233.1 -141.3 80.9
H15 -180.3 -108.7 246.1
H16 -90.9 -223.1 146.2
H17 50.1 -133.9 -51.9
H18 -105.0 -69.9 -106.3
H19 102.6 -61.7 -280.3
H20 -12.9 48.1 -319.1
H21 237.5 128.8 -136.0

Bonds of each atom but hydrogen, with their lengths:
C1: C2 152.4, H10 109.2, H11 109.0, H12 108.6
C2: C1 152.4, C3 152.6, C4 153.0, H13 109.3
C3: C2 152.6, H14 109.0, H15 109.0, H16 109.2
C4: C2 153.0, C5 153.0, H17 109.4, H18 109.2
C5: C4 153.0, N6 145.3, O7 140.4, C8 149.1
N6: C5 145.3, H19 101.3, H20 101.2
O7: C5 140.4, H21 96.3
C8: C5 149.1, N9 115.6
N9: C8 115.6

Triple bond: C8#N9

SMILES: CC(C)C[C@](N)(O)C#N